# Conformers of CP(C)S/C(=N/c1nnno1)[C@H]1CCCOC1 (calculated, isolated molecules, atoms numbered as in the SMILES, hydrogens last, ±0.4 kJ/mol)

conformer	shape	energy above the lowest (kJ/mol)
1	C1-P2-S4-C5 -176°; P2-S4-C5-N6 -12°; C5-N6-C7-N8 -44°; S4-C5-C12-C13 -79°; C5 on C12 equatorial	0.0
2	C1-P2-S4-C5 -81°; P2-S4-C5-N6 6°; C5-N6-C7-N8 -46°; S4-C5-C12-C13 -79°; C5 on C12 equatorial	1.3
3	C1-P2-S4-C5 175°; P2-S4-C5-N6 14°; C5-N6-C7-N8 47°; S4-C5-C12-C13 -43°; C5 on C12 equatorial	1.8
4	C1-P2-S4-C5 -178°; P2-S4-C5-N6 -9°; C5-N6-C7-N8 57°; S4-C5-C12-C13 -71°; C5 on C12 equatorial	5.3
5	C1-P2-S4-C5 179°; P2-S4-C5-N6 9°; C5-N6-C7-N8 38°; S4-C5-C12-C13 -38°; C5 on C12 axial	12.0